## Tautomeric equilibria, computed (isolated molecules, 298.15 K, from a machine-learned potential, ±0.5 kcal/mol)

tautomer A	tautomer B	ΔH (A to B) (kcal/mol)	ΔG (A to B) (kcal/mol)
CC(C)(C)C1C=C1O	CC(C)(C)C1CC1=O	-21.8	-21.6
CC(C)(C)C1=C(O)C1	CC(C)(C)C1CC1=O	-21.1	-20.3
N=C(O)C=C=CCF	NC(=O)C=C=CCF	-13.5	-14.1
CC(=O)N=c1[nH]c(C(F)(F)F)cs1	CC(=O)Nc1nc(C(F)(F)F)cs1	-9.6	-9.9
CC(O)=Nc1nc(C(F)(F)F)cs1	CC(=O)Nc1nc(C(F)(F)F)cs1	-5.4	-6.2
C=C(O)N=c1[nH]c(C(F)(F)F)cs1	CC(=O)Nc1nc(C(F)(F)F)cs1	-33.3	-33.9
C=C(O)Nc1nc(C(F)(F)F)cs1	CC(=O)Nc1nc(C(F)(F)F)cs1	-24.2	-24.8
O=CC=NOC(O)=COc1ccccc1	O=CC=NOC(=O)COc1ccccc1	-20.1	-19.9
N=C(O)C1C=CC(C(F)(F)F)=N1	NC(=O)c1ccc(C(F)(F)F)[nH]1	-32.4	-32.9
NC(O)=C1C=CC(C(F)(F)F)=N1	NC(=O)c1ccc(C(F)(F)F)[nH]1	-17.7	-18.2
NC(=O)C1C=CC(C(F)(F)F)=N1	NC(=O)c1ccc(C(F)(F)F)[nH]1	-18.6	-18.9
N=C(O)c1ccc(C(F)(F)F)[nH]1	NC(=O)c1ccc(C(F)(F)F)[nH]1	-12.6	-13.2
CN(C)C(O)=CS(C)=O	CN(C)C(=O)CS(C)=O	-13.1	-14.1
N=c1ccc2ccc(-c3ccccc3)[nH]c-2c1	Nc1ccc2ccc(-c3ccccc3)nc2c1	-24.9	-24.8